Calculated positions (nm), displacements from the relaxed shape (nm), forces (kJ/mol/nm, ±9) and work on the way back, half of force times distance (kJ/mol), distorted molecules. Atoms in the order of the SMILES, hydrogens last

## CC(C)COC(=S)CC(C)(C)C

atom,x (nm),y (nm),z (nm),dx (nm),dy (nm),dz (nm),Fx (kJ/mol/nm),Fy (kJ/mol/nm),Fz (kJ/mol/nm),work (kJ/mol)
C1,0.1687,0.1730,-0.3580,-0.0024,0.0018,0.0034,1018,-1059,-2217,5.9
C2,0.0982,0.0726,-0.2718,0.0026,-0.0019,-0.0009,-952,959,775,2.5
C3,0.1862,-0.0408,-0.2266,0.0006,-0.0015,-0.0017,111,-161,123,0.0
C4,0.0390,0.1509,-0.1555,-0.0009,-0.0008,-0.0023,1642,-1536,1549,1.9
O5,-0.0467,0.0627,-0.0785,-0.0048,0.0005,-0.0022,257,28,-19,0.6
C6,-0.1024,0.1096,0.0343,-0.0036,0.0016,-0.0007,549,-1528,-506,2.0
S7,-0.0844,0.2599,0.0871,0.0003,-0.0008,-0.0043,-83,997,504,1.5
C8,-0.1757,-0.0038,0.1049,0.0021,-0.0032,0.0027,-1330,1432,-1413,5.6
C9,-0.0980,-0.0883,0.2008,-0.0007,0.0013,0.0011,587,-949,311,0.7
C10,-0.0455,-0.0102,0.3219,-0.0008,-0.0018,0.0042,561,680,-2272,5.6
C11,-0.1960,-0.1949,0.2493,-0.0021,0.0011,-0.0023,1373,-471,1710,3.7
C12,0.0200,-0.1570,0.1308,0.0009,0.0010,0.0023,-211,54,-537,0.7
H13,0.1034,0.2509,-0.3968,-0.0028,0.0000,0.0011,-50,-30,57,-0.1
H14,0.2122,0.1157,-0.4478,0.0000,-0.0032,-0.0003,-616,918,1015,1.6
H15,0.2546,0.2187,-0.3118,0.0004,0.0015,-0.0042,206,200,447,0.7
H16,0.0119,0.0369,-0.3256,0.0008,0.0040,0.0008,-219,-465,-414,1.2
H17,0.2225,-0.0958,-0.3146,-0.0021,-0.0013,-0.0043,140,146,395,1.1
H18,0.2692,-0.0007,-0.1661,-0.0014,-0.0007,0.0026,-89,-254,-362,0.3
H19,0.1300,-0.1096,-0.1633,-0.0019,-0.0007,-0.0026,66,-8,-73,0.0
H20,-0.0195,0.2322,-0.1823,0.0021,-0.0039,0.0024,-947,1552,-808,5.0
H21,0.1219,0.1889,-0.0897,0.0024,-0.0015,-0.0004,-731,-312,-366,0.6
H22,-0.2233,-0.0653,0.0230,-0.0033,-0.0009,-0.0013,507,377,851,1.6
H23,-0.2561,0.0492,0.1581,0.0031,0.0029,0.0008,41,-416,7,0.5
H24,0.0254,0.0660,0.2843,-0.0008,-0.0018,-0.0014,-155,-355,400,-0.1
H25,-0.1239,0.0427,0.3684,0.0022,0.0008,-0.0018,-936,491,788,1.5
H26,0.0035,-0.0768,0.3873,-0.0023,-0.0023,-0.0009,511,-613,862,0.3
H27,-0.2784,-0.1485,0.3018,0.0004,0.0015,-0.0005,-347,20,-12,0.1
H28,-0.1431,-0.2615,0.3243,0.0004,0.0000,0.0015,-543,652,-698,0.6
H29,-0.2297,-0.2591,0.1715,0.0024,-0.0016,0.0015,-423,-338,-725,0.8
H30,-0.0141,-0.2147,0.0436,0.0013,-0.0003,0.0018,-44,104,189,-0.1
H31,0.0928,-0.0848,0.0916,-0.0004,0.0009,-0.0027,-85,-147,307,0.5
H32,0.0681,-0.2271,0.1982,-0.0006,0.0000,0.0014,192,34,133,0.0

Sum of the work: 46.6 kJ/mol. Energy above the relaxed shape: 46.6 kJ/mol

## C[S@@](=O)CC(=O)C(=O)COC(F)(F)F

atom,x (nm),y (nm),z (nm),dx (nm),dy (nm),dz (nm),Fx (kJ/mol/nm),Fy (kJ/mol/nm),Fz (kJ/mol/nm),work (kJ/mol)
C1,-0.0532,-0.1790,0.2740,-0.0176,-0.0060,-0.0121,8797,2838,292,87.7
S2,-0.0236,0.0018,0.2781,-0.0056,-0.0027,0.0091,-708,-471,-3412,12.9
O3,0.0884,0.0220,0.1793,-0.0069,-0.0044,0.0042,176,169,873,-0.9
C4,-0.1737,0.0392,0.1627,-0.0055,0.0075,-0.0051,1448,-1798,938,13.1
C5,-0.1183,0.0023,0.0129,0.0128,0.0160,-0.0165,-5196,-6237,5326,127.1
O6,-0.1509,-0.1204,-0.0082,0.0023,0.0044,0.0050,1952,3724,-1271,-7.3
C7,-0.0533,0.1002,-0.0694,0.0049,0.0108,-0.0124,-3017,1525,3525,21.0
O8,-0.0941,0.2180,-0.0463,-0.0079,0.0118,0.0017,1961,-2932,-1792,26.6
C9,0.0501,0.0312,-0.1438,0.0069,0.0001,0.0075,-4845,4250,-4649,33.9
O10,0.0780,0.1532,-0.2155,-0.0149,0.0171,0.0173,6135,-3745,-4074,113.0
C11,0.1940,0.0996,-0.3117,0.0064,0.0014,0.0081,-5420,5709,-2542,23.6
F12,0.1406,0.0085,-0.4115,-0.0034,0.0035,-0.0062,1764,2520,2839,7.4
F13,0.2276,0.2293,-0.3734,0.0028,0.0253,0.0154,-390,-4025,938,44.2
F14,0.2900,0.0534,-0.2488,-0.0052,0.0064,0.0104,1599,-1185,568,5.0
H15,-0.0577,-0.2328,0.1873,-0.0106,-0.0140,-0.0008,-162,-617,-2460,-6.2
H16,-0.1161,-0.2035,0.3411,0.0052,-0.0091,-0.0088,-4384,-1770,4692,24.0
H17,0.0722,-0.2007,0.3267,0.0163,0.0066,-0.0071,-3643,77,-1433,24.3
H18,-0.2449,-0.0325,0.2260,0.0060,-0.0067,0.0176,596,1657,-2453,25.3
H19,-0.1899,0.1428,0.1613,-0.0020,0.0042,-0.0082,-689,1321,630,-0.9
H20,0.0073,-0.0485,-0.2083,0.0110,-0.0015,0.0028,-263,669,75,1.8
H21,0.1085,-0.0197,-0.0852,-0.0141,-0.0065,0.0055,4288,-1676,3392,15.5

Sum of the work: 591.4 kJ/mol. Energy above the relaxed shape: 634.5 kJ/mol